Tautomers (calculated, gas phase, 298.15 K, from a machine-learned potential, ±0.6 kcal/mol)

| tautomer A | tautomer B | ΔH (A to B) (kcal/mol) | ΔG (A to B) (kcal/mol) |
| --- | --- | --- | --- |
| C=C(O)Oc1cccc(CCC(N)=O)c1 | CC(=O)Oc1cccc(CCC(N)=O)c1 | -27.3 | -26.2 |
| C=C(O)Oc1cccc(CC=C(N)O)c1 | CC(=O)Oc1cccc(CCC(N)=O)c1 | -50.7 | -50.5 |
| CC(=O)Oc1cccc(CCC(=N)O)c1 | CC(=O)Oc1cccc(CCC(N)=O)c1 | -13.6 | -13.4 |
| CC(=O)Oc1cccc(CC=C(N)O)c1 | CC(=O)Oc1cccc(CCC(N)=O)c1 | -24.6 | -24.2 |
| C=C(O)Oc1cccc(CC=CO)c1 | CC(=O)Oc1cccc(CCC=O)c1 | -33.4 | -33.7 |
| C=C(O)Oc1cccc(CCC=O)c1 | CC(=O)Oc1cccc(CCC=O)c1 | -24.5 | -25.1 |
| CC(=O)Oc1cccc(CC=CO)c1 | CC(=O)Oc1cccc(CCC=O)c1 | -8.5 | -8.7 |
| C=C(O)Oc1cccc(CC[N+](=O)[O-])c1 | CC(=O)Oc1cccc(CC[N+](=O)[O-])c1 | -25.1 | -24.9 |
| CC(=O)Oc1cccc(CC=[N+]([O-])O)c1 | CC(=O)Oc1cccc(CC[N+](=O)[O-])c1 | -11.8 | -11.6 |
| C=C(O)Oc1cccc(CC=[N+]([O-])O)c1 | CC(=O)Oc1cccc(CC[N+](=O)[O-])c1 | -36.3 | -36.5 |
| C=C(O)c1cccc(CCBr)c1 | CC(=O)c1cccc(CCBr)c1 | -12.1 | -12.4 |
| C=C(O)c1cccc(CCC(F)(F)F)c1 | CC(=O)c1cccc(CCC(F)(F)F)c1 | -12.1 | -12.5 |
| CC(=O)c1cccc(CC=C(N)O)c1 | CC(=O)c1cccc(CCC(N)=O)c1 | -24.2 | -24.3 |
| C=C(O)c1cccc(CCC(N)=O)c1 | CC(=O)c1cccc(CCC(N)=O)c1 | -12.5 | -13.0 |
| C=C(O)c1cccc(CCC(=N)O)c1 | CC(=O)c1cccc(CCC(N)=O)c1 | -25.4 | -25.7 |
| C=C(O)c1cccc(CC=C(N)O)c1 | CC(=O)c1cccc(CCC(N)=O)c1 | -37.4 | -37.9 |
| C=C(O)c1cccc(CCC2CC2)c1 | CC(=O)c1cccc(CCC2CC2)c1 | -12.5 | -12.8 |
| C=C(O)c1cccc(CCC=O)c1 | CC(=O)c1cccc(CCC=O)c1 | -12.5 | -12.8 |
| C=C(O)c1cccc(CC=CO)c1 | CC(=O)c1cccc(CCC=O)c1 | -21.6 | -21.7 |
| CC(=O)c1cccc(CC=CO)c1 | CC(=O)c1cccc(CCC=O)c1 | -9.2 | -9.0 |
| C=C(O)c1cccc(CCCN)c1 | CC(=O)c1cccc(CCCN)c1 | -12.8 | -13.1 |
| C=C(O)c1cccc(CCCO)c1 | CC(=O)c1cccc(CCCO)c1 | -12.5 | -12.8 |
| C=C(O)c1cccc(CCF)c1 | CC(=O)c1cccc(CCF)c1 | -12.1 | -12.5 |
| C=C(O)c1cccc(CCN(C)C)c1 | CC(=O)c1cccc(CCN(C)C)c1 | -12.5 | -12.8 |